## Enthalpies of isomers (calculated, gas phase, 298.15 K)

### C7H11ClN2O4 (±3 kJ/mol)

isomer: enthalpy above the lowest of these (kJ/mol)
O=[N+]([O-])[C@H]1CC[C@H](/C=N\O)CO[C@@H]1Cl: 594.1
CC(=O)N[C@H](C[N+](=O)[O-])O[C@@H]1C[C@H]1Cl: 479.0
CC(=O)N[C@H](CCl)C(=O)NCC(=O)O: 0.0

### C10H16N2OS (±1 kJ/mol)

C[S@](=O)[C@@H](CN)Cc1ccc(N)cc1: 0.0
C[S@](=O)[C@H](CN)Cc1ccc(N)cc1: 4.4

### C12H16N2O (±3 kJ/mol)

CN[C@]1(C(=O)c2ccccc2)CCNC1: 125.3
c1cc2c(cn1)O[C@H]1CCCC[C@H]1CN2: 78.5
C#Cc1cc(NCC)c(C)c(N(C)O)c1: 381.5
C/N=C(\CCc1ccccc1)NC(C)=O: 37.7
O=C(Nc1ccncc1)C1CCCCC1: 0.0
COC[C@](N)(C#N)Cc1ccc(C)cc1: 119.1
C=CCC(C)(C)NC(=O)c1cccnc1: 71.9
C=C[C@H](COC)N/C=C/c1ccncc1: 241.6

### C14H25N3O (±1.2 kJ/mol)

C[C@]12C[C@H]1C[C@@H](C(=O)N[C@@H]1CCCCN1)CCN2: 24.2
C[C@]12C[C@@H]1C[C@H](C(=O)N[C@H]1CCCCN1)CCN2: 59.8
C[C@]12C[C@H]1C[C@@H](C(=O)N[C@H]1CCCCN1)CCN2: 6.2
C[C@]12C[C@H]1C[C@H](C(=O)N[C@H]1CCCCN1)CCN2: 0.0